# Calculated geometry and vibrations (gas phase, Å, at the energy minimum)

## CC[C@@]1(N)[C@@H](NC(C)=O)CN1C, C8H17N3O

Harmonic vibrations (cm^-1): 48, 56, 66, 83, 125, 164, 197, 222, 233, 247, 257, 290, 304, 334, 351, 427, 455, 477, 493, 597, 616, 648, 658, 755, 796, 860, 888, 935, 947, 974, 995, 1019, 1037, 1057, 1064, 1101, 1117, 1159, 1170, 1197, 1210, 1229, 1256, 1272, 1275, 1290, 1323, 1354, 1372, 1379, 1408, 1423, 1444, 1480, 1486, 1494, 1496, 1512, 1512, 1518, 1523, 1554, 1652, 1741, 2991, 3019, 3021, 3038, 3056, 3075, 3080, 3082, 3110, 3114, 3119, 3138, 3144, 3152, 3487, 3575, 3646
Zero-point energy: 6.972 eV
Entropy at 298.15 K (vibrations below 60 cm^-1 counted as 60): 486.2 J/(mol K)
Rotational constants (GHz): 1.475, 0.652, 0.552

29
C8H17N3O
H -0.12 -0.75 1.95
H 3.24 1.17 -1.15
C -2.58 -1.06 2.52
H 1.08 1.06 -2.53
H -0.51 1.80 0.54
H 3.95 -0.01 -0.03
N -0.64 -0.01 1.50
N 0.72 1.39 -1.64
H -0.20 1.78 -1.82
H -2.08 -0.24 -1.18
H -1.86 -1.68 -2.18
H -1.83 -1.60 3.09
C -1.99 -0.00 1.61
C 0.07 0.89 0.64
C 3.12 0.17 -0.71
H 3.18 -0.58 -1.51
H 1.83 0.76 2.04
H -0.11 -1.70 -0.45
H 1.94 2.03 0.78
C -1.41 -0.73 -1.88
H -1.34 -0.11 -2.78
C 0.60 0.29 -0.69
N 1.88 0.02 0.01
C -0.04 -0.97 -1.26
H -3.28 -0.58 3.20
C 1.55 1.03 1.02
H -3.14 -1.76 1.91
H 0.65 -1.39 -2.00
O -2.69 0.80 1.01

## CC[C@@]1(N)C[C@@H](C(C)(C)C)[C@@]1(/N=C\c1cc[nH]n1)Oc1nnsn1, C15H23N7OS

Harmonic vibrations (cm^-1): 22, 42, 52, 60, 72, 78, 81, 106, 126, 142, 149, 174, 200, 212, 223, 234, 242, 253, 266, 282, 292, 309, 318, 326, 328, 350, 369, 386, 393, 434, 464, 488, 512, 523, 546, 560, 580, 612, 642, 663, 665, 696, 712, 744, 755, 775, 780, 798, 817, 852, 868, 872, 886, 888, 936, 946, 948, 954, 960, 964, 969, 983, 1000, 1018, 1026, 1043, 1049, 1053, 1065, 1074, 1085, 1101, 1118, 1129, 1134, 1160, 1215, 1225, 1236, 1249, 1256, 1271, 1295, 1306, 1307, 1334, 1358, 1370, 1374, 1379, 1396, 1398, 1403, 1413, 1429, 1447, 1473, 1479, 1486, 1492, 1494, 1502, 1503, 1505, 1513, 1516, 1518, 1531, 1540, 1555, 1678, 1723, 3025, 3029, 3034, 3044, 3052, 3066, 3074, 3096, 3098, 3103, 3107, 3107, 3111, 3124, 3128, 3131, 3138, 3142, 3273, 3318, 3486, 3567, 3678
Zero-point energy: 10.540 eV
Entropy at 298.15 K (vibrations below 60 cm^-1 counted as 60): 667.5 J/(mol K)
Rotational constants (GHz): 0.313, 0.204, 0.163

47
C15H23N7OS
H -1.44 0.16 2.48
N -1.63 -0.55 -0.95
C 1.57 -1.63 0.68
H -3.59 -0.89 -0.85
N -1.25 3.89 1.39
C 1.14 -1.07 -1.88
H 0.73 -1.72 -2.65
H 2.04 1.66 -3.74
N -0.30 0.60 -3.08
C -0.78 1.95 0.47
H -5.57 0.69 2.75
H 0.87 2.41 -1.64
O -0.22 0.76 0.56
C -3.49 0.57 3.13
C -2.73 -0.50 -0.31
H -0.07 -2.27 -0.49
C 0.81 -1.82 1.99
S -1.94 3.90 -0.12
H 3.16 0.71 -2.76
H 2.84 -2.86 -0.60
N -4.64 0.50 2.42
H -0.81 1.46 -2.96
H -3.47 0.85 4.16
H 2.17 0.40 1.18
H 3.32 -0.85 1.64
H 1.58 -3.76 0.25
H 2.22 -1.06 -1.96
N -4.47 0.13 1.16
H 3.13 2.46 -2.59
H 3.01 -3.19 1.12
H 3.20 -0.37 -0.04
C 2.50 1.58 -2.75
H 0.01 -2.55 1.88
N -0.65 2.76 1.58
C 0.47 0.33 -1.89
N -1.46 2.42 -0.56
H -1.00 -0.12 -3.19
C -2.49 0.22 2.26
C 2.62 -0.54 0.87
H 1.92 1.39 -0.69
C 0.58 -1.39 -0.47
H 1.49 -2.17 2.77
H 0.38 -0.88 2.33
C 2.29 -2.94 0.34
C 1.44 1.48 -1.66
C -0.33 -0.12 -0.58
C -3.14 -0.04 1.03

## CC[C@@]1(N)C[C@@H](C(C)(C)C)[C@]1(/N=C\c1cc[nH]n1)Oc1nnsn1, C15H23N7OS

Harmonic vibrations (cm^-1): 32, 41, 46, 52, 67, 75, 90, 95, 101, 124, 131, 146, 194, 210, 216, 226, 242, 246, 262, 267, 272, 285, 293, 313, 331, 356, 374, 383, 396, 430, 448, 465, 522, 535, 542, 545, 565, 611, 633, 654, 676, 684, 700, 750, 753, 768, 776, 792, 836, 842, 860, 868, 878, 892, 915, 931, 946, 948, 954, 960, 977, 981, 994, 1002, 1028, 1035, 1048, 1061, 1070, 1071, 1076, 1087, 1108, 1118, 1180, 1185, 1217, 1219, 1232, 1244, 1254, 1267, 1280, 1286, 1314, 1322, 1334, 1378, 1386, 1389, 1398, 1403, 1411, 1415, 1434, 1438, 1474, 1481, 1486, 1491, 1492, 1492, 1498, 1509, 1510, 1514, 1517, 1525, 1544, 1564, 1654, 1719, 3020, 3024, 3033, 3034, 3038, 3062, 3071, 3084, 3091, 3096, 3096, 3098, 3103, 3113, 3125, 3128, 3130, 3147, 3263, 3281, 3499, 3584, 3679
Zero-point energy: 10.505 eV
Entropy at 298.15 K (vibrations below 60 cm^-1 counted as 60): 677.5 J/(mol K)
Rotational constants (GHz): 0.326, 0.215, 0.160

47
C15H23N7OS
C -1.36 -0.97 -1.99
C 0.24 0.22 -0.11
N -0.77 2.72 2.30
H -3.42 -1.45 -1.54
C -1.65 -0.69 -3.47
H 0.31 -2.38 2.00
C 1.60 0.71 -0.76
H -3.63 0.56 3.35
H -0.73 1.04 -1.78
C -0.32 0.06 -1.55
N -2.73 0.14 3.38
C -0.99 -0.77 2.62
H -0.74 -0.81 -4.07
C -0.90 -2.42 -1.86
C -2.64 -0.77 -1.19
N -2.19 -0.32 2.25
H -1.68 -3.08 -2.24
C 0.01 1.78 1.67
H 0.00 -2.61 -2.45
N 1.61 2.16 -0.82
C -0.04 -1.40 1.67
O -0.50 1.24 0.58
H -2.49 -0.94 -0.13
C 4.09 0.48 -1.11
S 1.28 2.40 3.54
H -0.69 -2.69 -0.83
N -0.18 3.16 3.36
H -2.02 0.32 -3.61
H 2.82 -0.87 -0.03
H 1.51 -1.01 -2.12
C 2.91 0.20 -0.19
H 0.10 -0.88 4.57
C -0.78 -0.61 4.00
H 5.00 0.02 -0.72
H 3.92 0.07 -2.11
H 2.39 2.47 -1.38
H -2.21 0.34 5.44
H 4.29 1.54 -1.22
C 1.13 0.01 -2.07
H 3.07 0.67 0.78
C -1.92 -0.00 4.46
H 0.77 2.52 -1.26
H -2.40 -1.39 -3.85
N 0.43 -1.02 0.55
H -3.01 0.26 -1.30
N 1.16 1.47 2.22
H 1.34 0.53 -3.00

## CC[C@@]1(N)C[C@H](CO)S[C@H](C(=O)OC2CCCC2)S1, C13H23NO3S2

Harmonic vibrations (cm^-1): 14, 31, 39, 48, 67, 80, 89, 102, 117, 140, 155, 178, 214, 218, 236, 249, 265, 293, 303, 317, 340, 363, 370, 376, 395, 406, 417, 447, 548, 578, 606, 618, 648, 676, 696, 744, 782, 789, 807, 822, 830, 849, 867, 896, 906, 918, 933, 944, 985, 993, 1008, 1015, 1024, 1042, 1069, 1074, 1081, 1091, 1103, 1108, 1137, 1171, 1182, 1192, 1199, 1205, 1210, 1238, 1251, 1263, 1286, 1308, 1309, 1313, 1319, 1322, 1328, 1332, 1360, 1363, 1382, 1393, 1394, 1395, 1414, 1434, 1470, 1482, 1484, 1496, 1498, 1510, 1514, 1521, 1523, 1662, 1789, 3004, 3017, 3035, 3043, 3053, 3056, 3061, 3065, 3068, 3075, 3076, 3085, 3096, 3103, 3116, 3119, 3121, 3123, 3124, 3131, 3499, 3586, 3806
Zero-point energy: 9.760 eV
Entropy at 298.15 K (vibrations below 60 cm^-1 counted as 60): 626.6 J/(mol K)
Rotational constants (GHz): 0.482, 0.199, 0.159

42
C13H23NO3S2
H -2.65 3.21 3.37
H 1.93 -0.15 -3.93
C 0.06 -1.13 -3.43
H -1.05 1.51 3.75
H 3.33 1.47 1.92
H 1.01 1.97 1.41
H -3.79 2.11 2.58
H -0.10 1.38 -0.41
H -0.40 -3.10 -4.06
O -2.13 -0.31 -2.11
H -0.68 -0.67 -4.08
C -0.84 0.59 -0.29
H -2.01 0.25 2.97
H 1.19 1.95 3.16
C -1.78 2.04 1.81
H -1.08 -2.73 -2.48
H -1.02 2.77 1.55
C -0.21 -2.59 -3.12
H 2.89 0.16 3.00
C -1.05 -0.08 -1.63
H 2.90 -2.78 -3.74
O -3.35 3.91 1.62
H 2.60 -0.00 1.26
O 0.12 -0.37 -2.19
C 0.06 0.31 2.41
H 2.80 -1.72 -2.35
C 2.21 -2.20 -3.13
C -2.96 2.80 2.41
H -0.38 -1.30 3.57
H -3.53 3.59 0.73
H 1.21 -1.15 3.24
H 1.08 -2.92 -1.42
N 0.37 -0.63 3.45
S -0.16 -0.67 0.85
C 1.21 1.31 2.26
C 1.10 -3.08 -2.49
C -1.25 1.01 2.80
C 1.48 -1.14 -3.97
C 2.58 0.69 2.10
H 1.27 -4.14 -2.67
S -2.40 1.28 0.28
H 1.43 -1.45 -5.02

## CC[C@@]1(N)N[C@@]2(Cl)[C@H](CCC[C@H]2NC(C)=O)CO1, C12H22ClN3O2

Harmonic vibrations (cm^-1): 42, 54, 62, 86, 95, 105, 150, 160, 164, 188, 197, 234, 237, 246, 264, 276, 285, 312, 336, 347, 408, 416, 427, 464, 484, 490, 499, 527, 573, 575, 608, 629, 646, 700, 734, 778, 796, 823, 866, 875, 899, 915, 936, 955, 990, 994, 1008, 1024, 1032, 1060, 1068, 1081, 1090, 1110, 1126, 1144, 1153, 1165, 1169, 1186, 1230, 1248, 1269, 1277, 1311, 1313, 1322, 1338, 1343, 1355, 1363, 1378, 1381, 1389, 1399, 1408, 1420, 1426, 1429, 1476, 1477, 1494, 1495, 1498, 1501, 1505, 1508, 1509, 1547, 1570, 1639, 1729, 3016, 3030, 3042, 3050, 3050, 3056, 3057, 3063, 3068, 3077, 3081, 3108, 3122, 3125, 3125, 3132, 3143, 3165, 3494, 3551, 3590, 3644
Zero-point energy: 9.460 eV
Entropy at 298.15 K (vibrations below 60 cm^-1 counted as 60): 576.4 J/(mol K)
Rotational constants (GHz): 0.485, 0.372, 0.302

40
C12H22ClN3O2
C 1.89 2.43 -1.56
H -1.20 -2.10 -0.22
H -2.37 2.38 0.92
C 1.75 -2.27 -0.62
O -0.51 2.58 0.04
H -0.88 0.71 2.65
H -1.91 0.68 -2.11
N -1.86 1.51 -1.53
H -1.98 -1.71 2.72
H 1.89 3.13 -0.73
H 2.27 -1.87 1.28
C 0.05 0.13 0.83
C -2.39 -0.10 1.35
Cl 1.63 0.95 1.63
C 0.25 -1.35 1.19
H 0.37 -1.37 2.27
C -0.50 1.66 -1.01
H -3.19 0.30 1.97
H -0.83 -3.19 1.12
C 0.47 2.19 -2.06
C -1.12 0.74 1.59
C 3.11 -2.88 -0.84
N 1.48 -1.92 0.66
H -2.09 2.31 -2.11
H 3.45 -2.62 -1.84
H -1.01 2.88 1.95
O 0.95 -2.13 -1.54
H 0.04 3.12 -2.44
H -3.09 -2.13 1.42
H 3.02 -3.96 -0.77
H -2.69 0.03 0.31
H 0.46 -0.23 -1.14
C -2.18 -1.58 1.65
C -1.01 -2.15 0.85
H 3.84 -2.54 -0.10
H 2.50 2.82 -2.36
H 0.47 1.48 -2.88
C -1.32 2.20 1.16
H 2.34 1.50 -1.20
N -0.08 0.36 -0.52

## CCC1(/N=C/N2CC[C@@H](F)C[C@@H]2C(F)(F)F)CCCCC1, C15H24F4N2

Harmonic vibrations (cm^-1): 15, 26, 47, 65, 86, 105, 110, 114, 146, 184, 195, 225, 229, 247, 260, 291, 307, 312, 321, 323, 343, 355, 389, 418, 456, 463, 468, 482, 512, 524, 540, 552, 572, 642, 656, 728, 769, 793, 798, 810, 833, 836, 856, 867, 916, 934, 949, 953, 967, 990, 996, 1010, 1026, 1042, 1056, 1059, 1075, 1090, 1094, 1107, 1119, 1162, 1164, 1168, 1178, 1188, 1201, 1212, 1226, 1242, 1274, 1287, 1290, 1302, 1307, 1310, 1329, 1334, 1342, 1355, 1359, 1372, 1379, 1385, 1386, 1389, 1392, 1400, 1408, 1416, 1420, 1423, 1449, 1480, 1484, 1488, 1488, 1498, 1503, 1505, 1509, 1512, 1520, 1524, 1705, 3013, 3016, 3022, 3024, 3032, 3037, 3038, 3044, 3054, 3054, 3062, 3069, 3070, 3072, 3076, 3081, 3083, 3085, 3094, 3110, 3114, 3122, 3127, 3136
Zero-point energy: 10.511 eV
Entropy at 298.15 K (vibrations below 60 cm^-1 counted as 60): 607.8 J/(mol K)
Rotational constants (GHz): 0.532, 0.161, 0.138

45
C15H24F4N2
H 0.78 1.47 4.10
H 0.87 2.11 1.68
H -1.20 -0.89 -4.86
C 1.53 1.03 3.44
C -1.42 0.80 2.53
H 0.82 -1.63 1.56
H 1.27 -0.93 -4.88
H -2.04 -0.67 -2.33
H -2.70 2.54 2.65
F 0.58 -2.82 -1.51
F -0.73 -2.63 -3.21
H 1.25 -0.42 -0.32
C 1.05 1.08 2.00
C 1.80 -0.41 3.87
H -0.84 -1.79 2.09
C 0.07 -1.20 2.22
C 0.80 -0.84 -2.77
H -1.27 0.70 3.60
C -0.65 0.03 -4.66
H -0.21 -0.99 4.35
H -2.40 1.08 -4.02
N -0.06 -0.09 -1.88
F 1.38 -3.01 -3.50
C -0.21 0.24 1.77
H -1.83 2.39 1.12
H 1.31 0.68 -4.18
H 2.63 -0.80 3.27
H 2.12 -0.45 4.91
H 1.85 0.70 1.36
H -0.87 1.86 -3.60
N -0.62 0.24 0.35
H -1.82 0.89 -1.55
H 2.43 1.63 3.56
C -1.38 0.90 -3.67
H 1.82 -0.77 -2.40
F -0.55 0.70 -5.88
H 0.81 -2.33 3.89
C 0.23 -0.11 -0.53
C 0.57 -1.29 3.66
C 0.50 -2.34 -2.75
H -0.99 2.94 2.57
C 0.76 -0.26 -4.19
C -1.75 2.25 2.20
H -2.27 0.17 2.27
C -1.41 0.23 -2.31